# Computed bond strengths (gas phase, 298.15 K, machine-learned potential, ±2 kJ/mol)

## CS(=O)(=O)c1cccc(C2CC2)n1

bond: radicals formed | bond dissociation enthalpy (kJ/mol)
C-H: CS(=O)(=O)c1[c]ccc(C2CC2)n1 + hydrogen atom, [H] | 487
C-H: CS(=O)(=O)c1cc[c]c(C2CC2)n1 + hydrogen atom, [H] | 475
C-C: CS(=O)(=O)c1ccc[c]n1 + [CH]1CC1 | 472
C-H: CS(=O)(=O)c1c[c]cc(C2CC2)n1 + hydrogen atom, [H] | 470
C-H: CS(=O)(=O)c1cccc(C2[CH]C2)n1 + hydrogen atom, [H] | 457
C-H: [CH2]S(=O)(=O)c1cccc(C2CC2)n1 + hydrogen atom, [H] | 438
C-H: CS(=O)(=O)c1cccc([C]2CC2)n1 + hydrogen atom, [H] | 424
C-S: C[S](=O)=O + [c]1cccc(C2CC2)n1 | 329
C-S: methyl radical, [CH3] + O=[S](=O)c1cccc(C2CC2)n1 | 304

## OB(O)C1CNCCC1F

B-O: hydroxyl radical, [OH] + O[B]C1CNCCC1F | 630
O-H: [O]B(O)C1CNCCC1F + hydrogen atom, [H] | 483
C-F: OB(O)C1[CH]CCNC1 + fluorine atom, [F] | 477
C-B: O[B]O + FC1[CH]CNCC1 | 440
C-H: OB(O)C1CNC[CH]C1F + hydrogen atom, [H] | 425
C-H: OB(O)C1CNCC[C]1F + hydrogen atom, [H] | 408
N-H: OB(O)C1C[N]CCC1F + hydrogen atom, [H] | 401
C-H: OB(O)[C]1CNCCC1F + hydrogen atom, [H] | 387
C-H: OB(O)C1[CH]NCCC1F + hydrogen atom, [H] | 383
C-H: OB(O)C1CN[CH]CC1F + hydrogen atom, [H] | 382